**Calculated bonds broken and formed (gas phase, 298.15 K, bond dissociation enthalpies in kJ/mol, from a machine-learned potential, ±2 kJ/mol)**

CC(C)(F)CC=O + ClCl → CC(C)(F)CCl + O=CCl
Broken: C-C in CC(C)(F)CC=O 353, Cl-Cl in ClCl 242
Formed: C-Cl in CC(C)(F)CCl 357, C-Cl in O=CCl 347
ΔH = 595 - 704 = -109 kJ/mol

CC(C)(C)c1cnsn1 + N → CN + CC(C)c1cnsn1
Broken: C-C in CC(C)(C)c1cnsn1 318, N-H in N 449
Formed: C-N in CN 352, C-H in CC(C)c1cnsn1 359
ΔH = 767 - 711 = 56 kJ/mol